# Computed conformers (isolated molecules, atoms numbered as in the SMILES, hydrogens last, machine-learned potential, ±0.4 kJ/mol)

## NCN(C(=O)O)C(F)F

conformer,shape,ΔE (kJ/mol)
1,H10-N1-C2-N3 -58°; N1-C2-N3-C4 -72°; C2-N3-C4-O5 175°; N3-C4-O6-H14 -179°; C2-N3-C7-F8 63°,0.00
2,H10-N1-C2-N3 71°; N1-C2-N3-C4 62°; C2-N3-C4-O5 161°; N3-C4-O6-H14 -15°; C2-N3-C7-F8 62°; hydrogen bond O6-H···N1 1.79 Å,8.66
3,H10-N1-C2-N3 157°; N1-C2-N3-C4 -73°; C2-N3-C4-O5 169°; N3-C4-O6-H14 -180°; C2-N3-C7-F8 68°,10.69
4,H10-N1-C2-N3 84°; N1-C2-N3-C4 -69°; C2-N3-C4-O5 -2°; N3-C4-O6-H14 -180°; C2-N3-C7-F8 63°,11.66
5,H10-N1-C2-N3 -64°; N1-C2-N3-C4 70°; C2-N3-C4-O5 4°; N3-C4-O6-H14 180°; C2-N3-C7-F8 109°,17.38

## NCN(C(=O)O)c1ccco1

conformer,shape,ΔE (kJ/mol)
1,H12-N1-C2-N3 56°; N1-C2-N3-C4 71°; C2-N3-C4-O5 7°; N3-C4-O6-H16 -180°; C2-N3-C7-C8 -103°,0.00
2,H12-N1-C2-N3 -62°; N1-C2-N3-C4 77°; C2-N3-C4-O5 0°; N3-C4-O6-H16 -179°; C2-N3-C7-C8 91°,2.06
3,H12-N1-C2-N3 -62°; N1-C2-N3-C4 88°; C2-N3-C4-O5 -179°; N3-C4-O6-H16 178°; C2-N3-C7-C8 -174°,2.44
4,H12-N1-C2-N3 154°; N1-C2-N3-C4 -92°; C2-N3-C4-O5 174°; N3-C4-O6-H16 -179°; C2-N3-C7-C8 -180°,13.38

## NCN(CC(=O)O)C(=O)O

conformer,shape,ΔE (kJ/mol)
1,H11-N1-C2-N3 63°; N1-C2-N3-C4 71°; C2-N3-C4-C5 -88°; N3-C4-C5-O6 112°; C4-C5-O7-H17 2°; hydrogen bond O7-H···O9 1.81 Å,0.00
2,H11-N1-C2-N3 63°; N1-C2-N3-C4 111°; C2-N3-C4-C5 75°; N3-C4-C5-O6 -1°; C4-C5-O7-H17 -180°,3.12
3,H11-N1-C2-N3 -162°; N1-C2-N3-C4 65°; C2-N3-C4-C5 85°; N3-C4-C5-O6 -6°; C4-C5-O7-H17 179°,3.77
4,H11-N1-C2-N3 61°; N1-C2-N3-C4 87°; C2-N3-C4-C5 104°; N3-C4-C5-O6 -119°; C4-C5-O7-H17 0°; hydrogen bond O7-H···O9 1.80 Å,4.88
5,H11-N1-C2-N3 -67°; N1-C2-N3-C4 120°; C2-N3-C4-C5 -65°; N3-C4-C5-O6 3°; C4-C5-O7-H17 -180°; hydrogen bond O10-H···N1 1.81 Å,5.17

## NCN(CCl)C(=O)O

conformer,shape,ΔE (kJ/mol)
1,H9-N1-C2-N3 56°; N1-C2-N3-C4 -93°; C2-N3-C4-Cl5 71°; C2-N3-C6-O7 -171°; N3-C6-O8-H15 177°,0.00
2,H9-N1-C2-N3 -158°; N1-C2-N3-C4 65°; C2-N3-C4-Cl5 78°; C2-N3-C6-O7 9°; N3-C6-O8-H15 -179°,5.03
3,H9-N1-C2-N3 -57°; N1-C2-N3-C4 112°; C2-N3-C4-Cl5 74°; C2-N3-C6-O7 -174°; N3-C6-O8-H15 180°,5.28
4,H9-N1-C2-N3 -160°; N1-C2-N3-C4 67°; C2-N3-C4-Cl5 76°; C2-N3-C6-O7 -174°; N3-C6-O8-H15 179°,7.33